Heats of reaction, calculated (gas phase, 298.15 K, machine-learned potential, ±1 kcal/mol)

reaction: reaction enthalpy (kcal/mol)
Nc1ccc(C(Cl)C(=O)Cc2ccncc2)cc1 + Cl -> Nc1ccc(CC(=O)Cc2ccncc2)cc1 + ClCl: 27.4
Nc1ccc(CC(=O)Cc2ccncc2)cc1[N+](=O)[O-] + O -> Nc1ccc(CC(=O)Cc2ccncc2)cc1 + O[N+](=O)[O-]: 31.7
Nc1ccc(CC(O)(O)Cc2ccncc2)cc1 -> Nc1ccc(CC(=O)Cc2ccncc2)cc1 + O: 6.5
Nc1ccc(CC(Cc2ccncc2)=NO)cc1 + O -> Nc1ccc(CC(=O)Cc2ccncc2)cc1 + NO: 10.4